# Conformers (computed, isolated molecules, atoms numbered as in the SMILES, hydrogens last, ±0.1 kcal/mol)

## O=C(C[C@@H]1CCC[C@@H](Oc2ccccc2)C1)c1ncco1

| conformer | shape | relative energy (kcal/mol) |
| --- | --- | --- |
| 1 | O1-C2-C3-C4 10°; C2-C3-C4-C5 -169°; C7-C8-O9-C10 -76°; C8-O9-C10-C11 175°; O1-C2-C17-N18 180°; C3 on C4 equatorial; O9 on C8 axial | 0.00 |
| 2 | O1-C2-C3-C4 103°; C2-C3-C4-C5 -65°; C7-C8-O9-C10 -75°; C8-O9-C10-C11 173°; O1-C2-C17-N18 -9°; C3 on C4 equatorial; O9 on C8 axial | 2.18 |
| 3 | O1-C2-C3-C4 102°; C2-C3-C4-C5 -55°; C7-C8-O9-C10 -164°; C8-O9-C10-C11 4°; O1-C2-C17-N18 175° | 4.85 |
| 4 | O1-C2-C3-C4 105°; C2-C3-C4-C5 -52°; C7-C8-O9-C10 -162°; C8-O9-C10-C11 0°; O1-C2-C17-N18 175° | 4.85 |
| 5 | O1-C2-C3-C4 75°; C2-C3-C4-C5 -170°; C7-C8-O9-C10 -166°; C8-O9-C10-C11 5°; O1-C2-C17-N18 179° | 4.89 |

## O=C(C[C@@H]1CCC[C@H](Oc2ccccc2)C1)c1ncco1

| conformer | shape | relative energy (kcal/mol) |
| --- | --- | --- |
| 1 | O1-C2-C3-C4 -13°; C2-C3-C4-C5 -71°; C7-C8-O9-C10 161°; C8-O9-C10-C11 178°; O1-C2-C17-N18 177°; C3 on C4 equatorial; O9 on C8 equatorial | 0.00 |
| 2 | O1-C2-C3-C4 -11°; C2-C3-C4-C5 -70°; C7-C8-O9-C10 78°; C8-O9-C10-C11 -178°; O1-C2-C17-N18 179°; C3 on C4 equatorial; O9 on C8 equatorial | 0.04 |
| 3 | O1-C2-C3-C4 101°; C2-C3-C4-C5 -63°; C7-C8-O9-C10 160°; C8-O9-C10-C11 179°; O1-C2-C17-N18 177°; C3 on C4 equatorial; O9 on C8 equatorial | 0.12 |
| 4 | O1-C2-C3-C4 103°; C2-C3-C4-C5 -62°; C7-C8-O9-C10 78°; C8-O9-C10-C11 3°; O1-C2-C17-N18 177°; C3 on C4 equatorial; O9 on C8 equatorial | 0.23 |
| 5 | O1-C2-C3-C4 -104°; C2-C3-C4-C5 -177°; C7-C8-O9-C10 79°; C8-O9-C10-C11 -180°; O1-C2-C17-N18 -176°; C3 on C4 equatorial; O9 on C8 equatorial | 0.39 |

## C=C(C)/C=C\C(=O)OCN(C)C

| conformer | shape | relative energy (kcal/mol) |
| --- | --- | --- |
| 1 | C1-C2-C4-C5 172°; C4-C5-C6-O7 -35°; C5-C6-O8-C9 179°; C6-O8-C9-N10 100°; O8-C9-N10-C11 -68° | 0.00 |
| 2 | C1-C2-C4-C5 172°; C4-C5-C6-O7 -35°; C5-C6-O8-C9 177°; C6-O8-C9-N10 179°; O8-C9-N10-C11 64° | 0.56 |
| 3 | C1-C2-C4-C5 178°; C4-C5-C6-O7 109°; C5-C6-O8-C9 -179°; C6-O8-C9-N10 180°; O8-C9-N10-C11 65° | 1.05 |
| 4 | C1-C2-C4-C5 77°; C4-C5-C6-O7 -145°; C5-C6-O8-C9 180°; C6-O8-C9-N10 102°; O8-C9-N10-C11 62° | 1.14 |
| 5 | C1-C2-C4-C5 62°; C4-C5-C6-O7 -142°; C5-C6-O8-C9 -178°; C6-O8-C9-N10 178°; O8-C9-N10-C11 64° | 1.40 |